Acidities (calculated, gas phase, 298.15 K, from a machine-learned potential, ±1.9 kJ/mol):

CC(=O)NC(C)CO

ion formed: atom | deprotonation enthalpy (kJ/mol)
CC(=O)[N-]C(C)CO: N | 1464.9
CC(=O)NC(C)C[O-]: O | 1510.8
[CH2-]C(=O)NC(C)CO: C | 1531.5

CC(C)(C)CCCCO

CC(C)(C)CCCC[O-]: O | 1568.0

O=C(O)NF

O=C([O-])NF: O | 1383.0
O=C(O)[N-]F: N | 1400.9

O=CCC=CCC(=O)O

O=C[CH-]C=CCC(=O)O: C | 1384.9
O=CCC=CCC(=O)[O-]: O | 1407.2
O=CCC=C[CH-]C(=O)O: C | 1449.6

CC(=O)C[Si](C)(C)C

CC(=O)[CH-][Si](C)(C)C: C | 1496.8
[CH2-]C(=O)C[Si](C)(C)C: C | 1530.0